Conformers (calculated, gas phase, atoms numbered as in the SMILES, hydrogens last, machine-learned potential, ±0.4 kJ/mol)

**F[C@@H]1C[C@@H](/C=C\c2ccn[nH]2)[C@H]2CCCC[C@H]21**

conformer: shape, relative energy (kJ/mol)
- 1: C3-C4-C5-C6 -146°; C5-C6-C7-C8 -20°; C4 on C12 equatorial; C2 on C17 axial, 0.0
- 2: C3-C4-C5-C6 -141°; C5-C6-C7-C8 -26°; C4 on C12 equatorial; C2 on C17 axial, 0.2
- 3: C3-C4-C5-C6 -103°; C5-C6-C7-C8 26°; C4 on C12 equatorial; C2 on C17 axial, 2.1
- 4: C3-C4-C5-C6 -147°; C5-C6-C7-C8 164°; C4 on C12 axial; C2 on C17 equatorial, 4.4

**F[C@@H]1C[C@H](CCC2CCCC2)C[C@@H](Cl)CN1**

- 1: C3-C4-C5-C6 67°; C4-C5-C6-C7 174°; C5-C6-C7-C8 61°, 0.0
- 2: C3-C4-C5-C6 178°; C4-C5-C6-C7 -54°; C5-C6-C7-C8 -59°, 0.9
- 3: C3-C4-C5-C6 61°; C4-C5-C6-C7 59°; C5-C6-C7-C8 159°, 4.2
- 4: C3-C4-C5-C6 175°; C4-C5-C6-C7 -70°; C5-C6-C7-C8 -49°, 11.8
- 5: C3-C4-C5-C6 176°; C4-C5-C6-C7 -57°; C5-C6-C7-C8 -59°, 13.8

**F[C@@H]1C[C@H](CCC2CCCC2)C[C@H](Cl)CN1**

- 1: C3-C4-C5-C6 58°; C4-C5-C6-C7 172°; C5-C6-C7-C8 63°, 0.0
- 2: C3-C4-C5-C6 165°; C4-C5-C6-C7 -173°; C5-C6-C7-C8 179°, 0.8
- 3: C3-C4-C5-C6 -71°; C4-C5-C6-C7 177°; C5-C6-C7-C8 63°, 2.4
- 4: C3-C4-C5-C6 58°; C4-C5-C6-C7 56°; C5-C6-C7-C8 175°, 4.8
- 5: C3-C4-C5-C6 -62°; C4-C5-C6-C7 -175°; C5-C6-C7-C8 -177°, 5.6

**F[C@@H]1C[C@@H](/N=N/[C@@H]2NCCCO2)CCCO1**

- 1: C3-C4-N5-N6 -127°; N5-N6-C7-N8 -120°; N6 on C7 axial, 0.0
- 2: C3-C4-N5-N6 13°; N5-N6-C7-N8 -119°; N6 on C7 axial, 2.2
- 3: C3-C4-N5-N6 128°; N5-N6-C7-N8 -119°; N6 on C7 axial, 3.7
- 4: C3-C4-N5-N6 81°; N5-N6-C7-N8 -121°; N6 on C7 axial, 6.7
- 5: C3-C4-N5-N6 -107°; N5-N6-C7-N8 -120°, 18.7